Computed conformers (isolated molecules, atoms numbered as in the SMILES, hydrogens last, machine-learned potential, ±0.1 kcal/mol)

C[Si](C)(C)[C@@H]1O[C@H]1C1CCC1:

conformer  shape                                ΔE (kcal/mol)
1          C1-Si2-C5-O6 50°; O6-C7-C8-C9 -66°   0.00
2          C1-Si2-C5-O6 49°; O6-C7-C8-C9 167°   0.78
3          C1-Si2-C5-O6 -70°; O6-C7-C8-C9 -73°  1.06
4          C1-Si2-C5-O6 171°; O6-C7-C8-C9 -88°  1.40
5          C1-Si2-C5-O6 169°; O6-C7-C8-C9 53°   1.46

C=CC[C@H]1CC[C@@H](CF)CC1:

conformer  shape                                                                                       ΔE (kcal/mol)
1          C1-C2-C3-C4 -121°; C2-C3-C4-C5 63°; C6-C7-C8-F9 -61°; C3 on C4 axial; C8 on C7 equatorial   0.00
2          C1-C2-C3-C4 113°; C2-C3-C4-C5 64°; C6-C7-C8-F9 -61°; C3 on C4 equatorial; C8 on C7 axial    0.68
3          C1-C2-C3-C4 -114°; C2-C3-C4-C5 -62°; C6-C7-C8-F9 -61°; C3 on C4 equatorial; C8 on C7 axial  0.85
4          C1-C2-C3-C4 118°; C2-C3-C4-C5 174°; C6-C7-C8-F9 64°; C3 on C4 equatorial; C8 on C7 axial    1.25
5          C1-C2-C3-C4 -11°; C2-C3-C4-C5 167°; C6-C7-C8-F9 62°; C3 on C4 axial; C8 on C7 equatorial    1.46